Oxime formation with NO by substituent (computed, gas phase, 298.15 K, from a machine-learned potential, ±0.03 eV)

{"substituent": "4-methylphenyl", "molecule": "Cc1ccc(CC(=O)CO)cc1", "product": "Cc1ccc(CC(CO)=NO)cc1 + O", "reaction_enthalpy_ev": -0.396}
{"substituent": "vinyl", "molecule": "C=CCC(=O)CO", "product": "C=CCC(CO)=NO + O", "reaction_enthalpy_ev": -0.413}
{"substituent": "acetoxy", "molecule": "CC(=O)OCC(=O)CO", "product": "CC(=O)OCC(CO)=NO + O", "reaction_enthalpy_ev": -0.391}
{"substituent": "allyl", "molecule": "C=CCCC(=O)CO", "product": "C=CCCC(CO)=NO + O", "reaction_enthalpy_ev": -0.392}
{"substituent": "cyclobutyl", "molecule": "O=C(CO)CC1CCC1", "product": "OCC(CC1CCC1)=NO + O", "reaction_enthalpy_ev": -0.397}
{"substituent": "isopropyl", "molecule": "CC(C)CC(=O)CO", "product": "CC(C)CC(CO)=NO + O", "reaction_enthalpy_ev": -0.390}
{"substituent": "methylsulfinyl", "molecule": "CS(=O)CC(=O)CO", "product": "CS(=O)CC(CO)=NO + O", "reaction_enthalpy_ev": -0.521}
{"substituent": "2-furyl", "molecule": "O=C(CO)Cc1ccco1", "product": "OCC(Cc1ccco1)=NO + O", "reaction_enthalpy_ev": -0.386}
{"substituent": "phenyl", "molecule": "O=C(CO)Cc1ccccc1", "product": "OCC(Cc1ccccc1)=NO + O", "reaction_enthalpy_ev": -0.401}
{"substituent": "amino", "molecule": "NCC(=O)CO", "product": "NCC(CO)=NO + O", "reaction_enthalpy_ev": -0.439}
{"substituent": "aminomethyl", "molecule": "NCCC(=O)CO", "product": "NCCC(CO)=NO + O", "reaction_enthalpy_ev": -0.412}
{"substituent": "4-fluorophenyl", "molecule": "O=C(CO)Cc1ccc(F)cc1", "product": "OCC(Cc1ccc(F)cc1)=NO + O", "reaction_enthalpy_ev": -0.395}
{"substituent": "dimethylphosphino", "molecule": "CP(C)CC(=O)CO", "product": "CP(C)CC(CO)=NO + O", "reaction_enthalpy_ev": -0.379}
{"substituent": "hydroxymethyl", "molecule": "O=C(CO)CCO", "product": "OCCC(CO)=NO + O", "reaction_enthalpy_ev": -0.365}
{"substituent": "benzyl", "molecule": "O=C(CO)CCc1ccccc1", "product": "OCC(CCc1ccccc1)=NO + O", "reaction_enthalpy_ev": -0.363}
{"substituent": "dimethylamino", "molecule": "CN(C)CC(=O)CO", "product": "CN(C)CC(CO)=NO + O", "reaction_enthalpy_ev": -0.504}
{"substituent": "4-nitrophenyl", "molecule": "O=C(CO)Cc1ccc([N+](=O)[O-])cc1", "product": "O=[N+]([O-])c1ccc(CC(CO)=NO)cc1 + O", "reaction_enthalpy_ev": -0.425}
{"substituent": "oxiranyl", "molecule": "O=C(CO)CC1CO1", "product": "OCC(CC1CO1)=NO + O", "reaction_enthalpy_ev": -0.477}
{"substituent": "methyl", "molecule": "CCC(=O)CO", "product": "CCC(CO)=NO + O", "reaction_enthalpy_ev": -0.371}
{"substituent": "difluoromethyl", "molecule": "O=C(CO)CC(F)F", "product": "OCC(CC(F)F)=NO + O", "reaction_enthalpy_ev": -0.447}